# Electron affinities of radicals (computed, gas phase, 298.15 K, from a machine-learned potential, ±0.5 kcal/mol)

radical,anion,electron affinity (kcal/mol)
CC(=C[CH]C#N)S(C)=O,CC(=C[CH-]C#N)S(C)=O,54.0
[CH2]S(=O)C(C)=CCC#N,[CH2-]S(=O)C(C)=CCC#N,51.6
CC(=CC[O])N(C)C,CC(=CC[O-])N(C)C,39.3